Calculated proton affinities (gas phase, 298.15 K, ±0.02 eV):

**Cc1nc(C(N)=O)c[nH]1**

ion formed: atom | proton affinity (eV)
- Cc1[nH]cc(C(N)=O)[nH+]1: N | 9.799
- Cc1nc(C(N)=[OH+])c[nH]1: O | 9.587

**NC=CC=CCc1ccccc1**

- [NH3+]C=CC=CCc1ccccc1: N | 9.470

**CC(=O)OCC(=O)NCC(F)(F)F**

- CC(=O)OCC(=[OH+])NCC(F)(F)F: O | 9.051

**CS(=O)(=O)c1cc(C(F)(F)F)cc(C=O)n1**

- CS(=O)(=O)c1cc(C(F)(F)F)cc(C=O)[nH+]1: N | 8.834
- CS(=O)(=[OH+])c1cc(C(F)(F)F)cc(C=O)n1: O | 8.232
- CS(=O)(=O)c1cc(C(F)(F)F)cc(C=[OH+])n1: O | 8.108

**CCC(Br)NC(C)=O**

- CCC(Br)NC(C)=[OH+]: O | 9.072

**CC(C)N1C(=O)CC(=O)NC1=O**

- CC(C)N1C(=O)NC(=O)CC1=[OH+]: O | 8.511
- CC(C)N1C(=O)CC(=O)NC1=[OH+]: O | 8.455
- CC(C)N1C(=O)CC(=[OH+])NC1=O: O | 8.429

**O=C(NC(F)F)c1cnc2c(n1)C(B(O)O)(S(=O)(=O)CCl)CCC2**

- O=C(NC(F)F)c1c[nH+]c2c(n1)C(B(O)O)(S(=O)(=O)CCl)CCC2: N | 9.204
- O=C(NC(F)F)c1cnc2c([nH+]1)C(B(O)O)(S(=O)(=O)CCl)CCC2: N | 9.021
- O=S(=O)(CCl)C1(B(O)O)CCCc2ncc(C(=[OH+])NC(F)F)nc21: O | 8.821
- O=C(NC(F)F)c1cnc2c(n1)C(B(O)O)(S(=O)(=[OH+])CCl)CCC2: O | 8.059
- O=C(NC(F)F)c1cnc2c(n1)C(B(O)[OH2+])(S(=O)(=O)CCl)CCC2: O | 7.598

**CC(=O)Nc1ccc2c(C(C)=O)c[nH]c2c1**

- CC(=O)Nc1ccc2c(C(C)=[OH+])c[nH]c2c1: O | 9.549
- CC(=O)c1c[nH]c2cc(NC(C)=[OH+])ccc12: O | 9.440

**COCC(OC)C(=O)NCC(C)=O**

- COCC(OC)C(=[OH+])NCC(C)=O: O | 9.674

**BrCOc1cccc(C2CC2)c1**

- BrC[OH+]c1cccc(C2CC2)c1: O | 7.938

**NCc1ccc(C2CC2)cn1**

- NCc1ccc(C2CC2)c[nH+]1: N | 10.353
- [NH3+]Cc1ccc(C2CC2)cn1: N | 10.020